## Tautomeric equilibria (calculated, isolated molecules, 298.15 K, ±0.4 to 1 kcal/mol)

tautomer A: tautomer B, ΔH (A to B) (kcal/mol), ΔG (A to B) (kcal/mol)
- C[Si](C)(C)c1cccc2c(S)c(NC(F)F)cc(Cl)c12: C[Si](C)(C)c1cccc2c1C(Cl)=CC(NC(F)F)C2=S, 21.5, 21.6
- C[Si](C)(C)c1cccnc1CNc1ccc2n[nH]cc2c1: C[Si](C)(C)c1cccnc1CNc1ccc2[nH]ncc2c1, -2.6, -2.4
- C[Si](C)(C)c1cn[nH]n1: C[Si](C)(C)c1c[nH]nn1, 3.5, 3.5
- C[Si](C)(C)c1cn[nH]n1: C[Si](C)(C)c1cnn[nH]1, 1.7, 1.7
- C[Si](C)(C)c1cnc(Nc2ccccc2)[nH]1: C[Si](C)(C)c1c[nH]c(Nc2ccccc2)n1, 1.4, 1.6
- C[Si](C)(C)c1cnc(Nc2ccccc2)[nH]1: C[Si](C)(C)c1c[nH]c(=Nc2ccccc2)[nH]1, 5.9, 5.9
- C[Si](C)(C)c1nc(C(=O)c2cncnc2C(N)=O)ccc1C#N: C[Si](C)(C)c1nc(C(=O)c2cncnc2C(=N)O)ccc1C#N, 12.4, 12.7
- C[Si](C)(C)c1nc(N)nnc1OB(O)O: C[Si](C)(C)c1[nH]c(=N)nnc1OB(O)O, 29.0, 28.5
- C[Si](C)(C)c1nc(N)nnc1OB(O)O: C[Si](C)(C)c1nc(=N)[nH]nc1OB(O)O, 15.4, 15.0
- C[Si](C)(C)c1ncc(C#N)c(NO)n1: C[Si](C)(C)c1nc(=NO)c(C#N)c[nH]1, 6.3, 6.4
- C[Si](C)(C)c1ncc(C#N)c(NO)n1: C[Si](C)(C)c1ncc(C#N)c(=NO)[nH]1, 0.0, 0.1
- C[Si](C)(C)c1ncn[nH]1: C[Si](C)(C)c1nnc[nH]1, 5.5, 5.5
- C[Si](C)(C)c1ncn[nH]1: C[Si](C)(C)c1nc[nH]n1, 2.1, 2.1